Conformers, computed (gas phase, atoms numbered as in the SMILES, hydrogens last, ±0.004 eV)

SC1=C[C@H]1Cc1ccccc1:

conformer,shape,energy above the lowest (eV)
1,H12-S1-C2-C3 -178°; C3-C4-C5-C6 144°; C4-C5-C6-C7 -91°,0.000
2,H12-S1-C2-C3 0°; C3-C4-C5-C6 151°; C4-C5-C6-C7 -80°,0.029
3,H12-S1-C2-C3 179°; C3-C4-C5-C6 -87°; C4-C5-C6-C7 -91°,0.048
4,H12-S1-C2-C3 -1°; C3-C4-C5-C6 -84°; C4-C5-C6-C7 -90°,0.050

SC1=C[C@H]1c1ccccc1:

conformer,shape,energy above the lowest (eV)
1,H11-S1-C2-C3 -177°; C3-C4-C5-C6 31°,0.000
2,H11-S1-C2-C3 -2°; C3-C4-C5-C6 -58°,0.142

SC1C=C1:

conformer,shape,energy above the lowest (eV)
1,H5-S1-C2-C3 -145°,0.000
2,H5-S1-C2-C3 -32°,0.011

[SiH3][C@H]1C=C1S:

conformer,shape,energy above the lowest (eV)
1,C3-C4-S5-H11 179°,0.000
2,C3-C4-S5-H11 0°,0.004

C#CC1=C[C@H](CC#N)C1:

conformer,shape,energy above the lowest (eV)
1,C4-C5-C6-C7 -169°,0.000
2,C4-C5-C6-C7 -51°,0.018

C#CC1=C[C@H](CC(=O)O)C1:

conformer,shape,energy above the lowest (eV)
1,C4-C5-C6-C7 70°; C5-C6-C7-O8 2°; C6-C7-O9-H16 -180°,0.000
2,C4-C5-C6-C7 70°; C5-C6-C7-O8 -90°; C6-C7-O9-H16 -177°,0.043
3,C4-C5-C6-C7 -46°; C5-C6-C7-O8 -83°; C6-C7-O9-H16 -177°,0.046
4,C4-C5-C6-C7 -172°; C5-C6-C7-O8 -174°; C6-C7-O9-H16 179°,0.065
5,C4-C5-C6-C7 -50°; C5-C6-C7-O8 -22°; C6-C7-O9-H16 177°,0.103